## Conformers, calculated (isolated molecules, atoms numbered as in the SMILES, hydrogens last, machine-learned potential, ±0.1 kcal/mol)

### N#C[C@H]1Oc2cncnc2[C@H]1C(=O)c1ncno1

conformer	shape	ΔE (kcal/mol)
1	C10-C11-C12-O13 -128°; C11-C12-C14-N15 2°	0.00
2	C10-C11-C12-O13 22°; C11-C12-C14-N15 3°	0.00
3	C10-C11-C12-O13 110°; C11-C12-C14-N15 -21°	2.16
4	C10-C11-C12-O13 19°; C11-C12-C14-N15 -176°	2.25
5	C10-C11-C12-O13 -127°; C11-C12-C14-N15 177°	2.32

### N#C[C@H]1Oc2cncnc2[C@@H]1C(=O)c1ncno1

conformer	shape	ΔE (kcal/mol)
1	C10-C11-C12-O13 -91°; C11-C12-C14-N15 15°	0.00
2	C10-C11-C12-O13 -99°; C11-C12-C14-N15 -158°	1.53
3	C10-C11-C12-O13 125°; C11-C12-C14-N15 -8°	1.54
4	C10-C11-C12-O13 -6°; C11-C12-C14-N15 3°	1.74

### N#C[C@H]1SC[C@H]1C(=O)Cc1[nH]nc(/C=C\C(F)F)c1NN

conformer	shape	ΔE (kcal/mol)
1	C5-C6-C7-O8 -25°; C6-C7-C9-C10 27°; C7-C9-C10-N11 -117°; N12-C13-C14-C15 28°; C14-C15-C16-F17 66°	0.00
2	C5-C6-C7-O8 -7°; C6-C7-C9-C10 78°; C7-C9-C10-N11 85°; N12-C13-C14-C15 128°; C14-C15-C16-F17 -139°	0.64
3	C5-C6-C7-O8 -7°; C6-C7-C9-C10 -143°; C7-C9-C10-N11 -45°; N12-C13-C14-C15 -23°; C14-C15-C16-F17 115°; hydrogen bond N11-H···O8 2.26 Å	0.96
4	C5-C6-C7-O8 -3°; C6-C7-C9-C10 -151°; C7-C9-C10-N11 -50°; N12-C13-C14-C15 11°; C14-C15-C16-F17 -111°	2.07
5	C5-C6-C7-O8 -98°; C6-C7-C9-C10 -70°; C7-C9-C10-N11 113°; N12-C13-C14-C15 -25°; C14-C15-C16-F17 -122°; hydrogen bond N11-H···N1 2.26 Å	4.01

### N#C[C@H]1SC[C@@H]1C(=O)Cc1[nH]nc(/C=C/C(F)F)c1NN

conformer	shape	ΔE (kcal/mol)
1	C5-C6-C7-O8 1°; C6-C7-C9-C10 -88°; C7-C9-C10-N11 -72°; N12-C13-C14-C15 169°; C14-C15-C16-F17 -127°	0.00
2	C5-C6-C7-O8 -59°; C6-C7-C9-C10 61°; C7-C9-C10-N11 -144°; N12-C13-C14-C15 -4°; C14-C15-C16-F17 120°	0.26
3	C5-C6-C7-O8 -62°; C6-C7-C9-C10 62°; C7-C9-C10-N11 -147°; N12-C13-C14-C15 -1°; C14-C15-C16-F17 -125°	1.05
4	C5-C6-C7-O8 -102°; C6-C7-C9-C10 -163°; C7-C9-C10-N11 -17°; N12-C13-C14-C15 7°; C14-C15-C16-F17 -123°; hydrogen bond N11-H···O8 2.14 Å	1.70
5	C5-C6-C7-O8 -116°; C6-C7-C9-C10 -117°; C7-C9-C10-N11 -52°; N12-C13-C14-C15 -4°; C14-C15-C16-F17 5°	2.01